Effects of one substituent, calculated (gas phase, 298.15 K, ±0.6 kcal/mol):

**Hydration of the carbonyl group with O**

substituent,molecule,product,reaction enthalpy (kcal/mol)
methoxycarbonyl,COC(=O)CC(=O)CC(=O)O,COC(=O)CC(O)(O)CC(=O)O,-11.3
carbamoyl,NC(=O)CC(=O)CC(=O)O,NC(=O)CC(O)(O)CC(=O)O,-10.4
4-(trifluoromethyl)phenyl,O=C(O)CC(=O)Cc1ccc(C(F)(F)F)cc1,O=C(O)CC(O)(O)Cc1ccc(C(F)(F)F)cc1,-10.0
cyclopropyl,O=C(O)CC(=O)CC1CC1,O=C(O)CC(O)(O)CC1CC1,-9.7
2-thienyl,O=C(O)CC(=O)Cc1cccs1,O=C(O)CC(O)(O)Cc1cccs1,-9.3
hydroxymethyl,O=C(O)CC(=O)CCO,O=C(O)CC(O)(O)CCO,-9.2
H,CC(=O)CC(=O)O,CC(O)(O)CC(=O)O,-9.1
isopropyl,CC(C)CC(=O)CC(=O)O,CC(C)CC(O)(O)CC(=O)O,-6.5

**Proton affinity**

substituent,molecule,product,proton affinity (kcal/mol)
H,N#Cc1ccc(CC=O)cc1,N#Cc1ccc(CC=[OH+])cc1,186.6
mercapto,N#Cc1ccc(CC(=O)S)cc1,N#Cc1ccc(CC(=[OH+])S)cc1,192.6
methyl,CC(=O)Cc1ccc(C#N)cc1,CC(=[OH+])Cc1ccc(C#N)cc1,196.1
methoxy,COC(=O)Cc1ccc(C#N)cc1,COC(=[OH+])Cc1ccc(C#N)cc1,196.9
phenoxy,N#Cc1ccc(CC(=O)Oc2ccccc2)cc1,N#Cc1ccc(CC(=[OH+])Oc2ccccc2)cc1,198.1
2-hydroxyethyl,N#Cc1ccc(CC(=O)CCO)cc1,N#Cc1ccc(CC(=[OH+])CCO)cc1,203.8
amino,N#Cc1ccc(CC(N)=O)cc1,N#Cc1ccc(CC(N)=[OH+])cc1,207.0